**Effects of one substituent, computed (isolated molecules, 298.15 K, machine-learned potential, ±0.6 kcal/mol)**

Bond dissociation enthalpy:

substituent: molecule; product; bond dissociation enthalpy (kcal/mol)
vinyl: C=CCC(=O)Nc1cccc(C(C)C)c1; C=C[CH]C(=O)Nc1cccc(C(C)C)c1 + [H]; 82.2
amino: CC(C)c1cccc(NC(=O)CN)c1; CC(C)c1cccc(NC(=O)[CH]N)c1 + [H]; 83.0
hydroxy: CC(C)c1cccc(NC(=O)CO)c1; CC(C)c1cccc(NC(=O)[CH]O)c1 + [H]; 84.2
acetamido: CC(=O)NCC(=O)Nc1cccc(C(C)C)c1; CC(=O)N[CH]C(=O)Nc1cccc(C(C)C)c1 + [H]; 85.3
ethynyl: C#CCC(=O)Nc1cccc(C(C)C)c1; C#C[CH]C(=O)Nc1cccc(C(C)C)c1 + [H]; 86.3
mercapto: CC(C)c1cccc(NC(=O)CS)c1; CC(C)c1cccc(NC(=O)[CH]S)c1 + [H]; 87.9
methoxy: COCC(=O)Nc1cccc(C(C)C)c1; CO[CH]C(=O)Nc1cccc(C(C)C)c1 + [H]; 89.0
formyl: CC(C)c1cccc(NC(=O)CC=O)c1; CC(C)c1cccc(NC(=O)[CH]C=O)c1 + [H]; 89.3
methylthio: CSCC(=O)Nc1cccc(C(C)C)c1; CS[CH]C(=O)Nc1cccc(C(C)C)c1 + [H]; 89.5
dimethylamino: CC(C)c1cccc(NC(=O)CN(C)C)c1; CC(C)c1cccc(NC(=O)[CH]N(C)C)c1 + [H]; 90.2
acetyl: CC(=O)CC(=O)Nc1cccc(C(C)C)c1; CC(=O)[CH]C(=O)Nc1cccc(C(C)C)c1 + [H]; 90.2
cyclopropyl: CC(C)c1cccc(NC(=O)CC2CC2)c1; CC(C)c1cccc(NC(=O)[CH]C2CC2)c1 + [H]; 90.9
cyano: CC(C)c1cccc(NC(=O)CC#N)c1; CC(C)c1cccc(NC(=O)[CH]C#N)c1 + [H]; 91.3
carboxy: CC(C)c1cccc(NC(=O)CC(=O)O)c1; CC(C)c1cccc(NC(=O)[CH]C(=O)O)c1 + [H]; 92.1
carbamoyl: CC(C)c1cccc(NC(=O)CC(N)=O)c1; CC(C)c1cccc(NC(=O)[CH]C(N)=O)c1 + [H]; 92.2
methoxycarbonyl: COC(=O)CC(=O)Nc1cccc(C(C)C)c1; COC(=O)[CH]C(=O)Nc1cccc(C(C)C)c1 + [H]; 92.3
acetoxy: CC(=O)OCC(=O)Nc1cccc(C(C)C)c1; CC(=O)O[CH]C(=O)Nc1cccc(C(C)C)c1 + [H]; 92.3
chloro: CC(C)c1cccc(NC(=O)CCl)c1; CC(C)c1cccc(NC(=O)[CH]Cl)c1 + [H]; 92.9
methyl: CCC(=O)Nc1cccc(C(C)C)c1; C[CH]C(=O)Nc1cccc(C(C)C)c1 + [H]; 93.1
ethyl: CCCC(=O)Nc1cccc(C(C)C)c1; CC[CH]C(=O)Nc1cccc(C(C)C)c1 + [H]; 93.4
bromo: CC(C)c1cccc(NC(=O)CBr)c1; CC(C)c1cccc(NC(=O)[CH]Br)c1 + [H]; 93.9
isopropyl: CC(C)CC(=O)Nc1cccc(C(C)C)c1; CC(C)[CH]C(=O)Nc1cccc(C(C)C)c1 + [H]; 94.0
tert-butyl: CC(C)c1cccc(NC(=O)CC(C)(C)C)c1; CC(C)c1cccc(NC(=O)[CH]C(C)(C)C)c1 + [H]; 94.8
nitro: CC(C)c1cccc(NC(=O)C[N+](=O)[O-])c1; CC(C)c1cccc(NC(=O)[CH][N+](=O)[O-])c1 + [H]; 95.1
fluoro: CC(C)c1cccc(NC(=O)CF)c1; CC(C)c1cccc(NC(=O)[CH]F)c1 + [H]; 95.2
hydroxymethyl: CC(C)c1cccc(NC(=O)CCO)c1; CC(C)c1cccc(NC(=O)[CH]CO)c1 + [H]; 95.5
aminomethyl: CC(C)c1cccc(NC(=O)CCN)c1; CC(C)c1cccc(NC(=O)[CH]CN)c1 + [H]; 95.6
H: CC(=O)Nc1cccc(C(C)C)c1; [CH2]C(=O)Nc1cccc(C(C)C)c1 + [H]; 98.2
methylsulfonyl: CC(C)c1cccc(NC(=O)CS(C)(=O)=O)c1; CC(C)c1cccc(NC(=O)[CH]S(C)(=O)=O)c1 + [H]; 99.3
trifluoromethyl: CC(C)c1cccc(NC(=O)CC(F)(F)F)c1; CC(C)c1cccc(NC(=O)[CH]C(F)(F)F)c1 + [H]; 99.7

substituent: molecule; product; bond dissociation enthalpy (kcal/mol)
tert-butyl: CC(C)(C)CC(=O)Nc1cccc(C(F)(F)F)c1; CC(C)(C)CC(=O)Nc1[c]c(C(F)(F)F)ccc1 + [H]; 114.4
H: CC(=O)Nc1cccc(C(F)(F)F)c1; CC(=O)Nc1[c]c(C(F)(F)F)ccc1 + [H]; 114.4
methyl: CCC(=O)Nc1cccc(C(F)(F)F)c1; CCC(=O)Nc1[c]c(C(F)(F)F)ccc1 + [H]; 114.4
ethyl: CCCC(=O)Nc1cccc(C(F)(F)F)c1; CCCC(=O)Nc1[c]c(C(F)(F)F)ccc1 + [H]; 114.4
isopropyl: CC(C)CC(=O)Nc1cccc(C(F)(F)F)c1; CC(C)CC(=O)Nc1[c]c(C(F)(F)F)ccc1 + [H]; 114.5
cyclopropyl: O=C(CC1CC1)Nc1cccc(C(F)(F)F)c1; O=C(CC1CC1)Nc1[c]c(C(F)(F)F)ccc1 + [H]; 114.5
hydroxymethyl: O=C(CCO)Nc1cccc(C(F)(F)F)c1; O=C(CCO)Nc1[c]c(C(F)(F)F)ccc1 + [H]; 114.5
vinyl: C=CCC(=O)Nc1cccc(C(F)(F)F)c1; C=CCC(=O)Nc1[c]c(C(F)(F)F)ccc1 + [H]; 114.5
formyl: O=CCC(=O)Nc1cccc(C(F)(F)F)c1; O=CCC(=O)Nc1[c]c(C(F)(F)F)ccc1 + [H]; 114.5
acetamido: CC(=O)NCC(=O)Nc1cccc(C(F)(F)F)c1; CC(=O)NCC(=O)Nc1[c]c(C(F)(F)F)ccc1 + [H]; 114.6
carbamoyl: NC(=O)CC(=O)Nc1cccc(C(F)(F)F)c1; NC(=O)CC(=O)Nc1[c]c(C(F)(F)F)ccc1 + [H]; 114.6
carboxy: O=C(O)CC(=O)Nc1cccc(C(F)(F)F)c1; O=C(O)CC(=O)Nc1[c]c(C(F)(F)F)ccc1 + [H]; 114.6
methylsulfonyl: CS(=O)(=O)CC(=O)Nc1cccc(C(F)(F)F)c1; CS(=O)(=O)CC(=O)Nc1[c]c(C(F)(F)F)ccc1 + [H]; 114.6
methoxycarbonyl: COC(=O)CC(=O)Nc1cccc(C(F)(F)F)c1; COC(=O)CC(=O)Nc1[c]c(C(F)(F)F)ccc1 + [H]; 114.6
aminomethyl: NCCC(=O)Nc1cccc(C(F)(F)F)c1; NCCC(=O)Nc1[c]c(C(F)(F)F)ccc1 + [H]; 114.6
amino: NCC(=O)Nc1cccc(C(F)(F)F)c1; NCC(=O)Nc1[c]c(C(F)(F)F)ccc1 + [H]; 114.7
dimethylamino: CN(C)CC(=O)Nc1cccc(C(F)(F)F)c1; CN(C)CC(=O)Nc1[c]c(C(F)(F)F)ccc1 + [H]; 114.7
ethynyl: C#CCC(=O)Nc1cccc(C(F)(F)F)c1; C#CCC(=O)Nc1[c]c(C(F)(F)F)ccc1 + [H]; 114.7
methoxy: COCC(=O)Nc1cccc(C(F)(F)F)c1; COCC(=O)Nc1[c]c(C(F)(F)F)ccc1 + [H]; 114.7
mercapto: O=C(CS)Nc1cccc(C(F)(F)F)c1; O=C(CS)Nc1[c]c(C(F)(F)F)ccc1 + [H]; 114.7
methylthio: CSCC(=O)Nc1cccc(C(F)(F)F)c1; CSCC(=O)Nc1[c]c(C(F)(F)F)ccc1 + [H]; 114.7
hydroxy: O=C(CO)Nc1cccc(C(F)(F)F)c1; O=C(CO)Nc1[c]c(C(F)(F)F)ccc1 + [H]; 114.7
trifluoromethyl: O=C(CC(F)(F)F)Nc1cccc(C(F)(F)F)c1; O=C(CC(F)(F)F)Nc1[c]c(C(F)(F)F)ccc1 + [H]; 114.8
fluoro: O=C(CF)Nc1cccc(C(F)(F)F)c1; O=C(CF)Nc1[c]c(C(F)(F)F)ccc1 + [H]; 114.8
acetoxy: CC(=O)OCC(=O)Nc1cccc(C(F)(F)F)c1; CC(=O)OCC(=O)Nc1[c]c(C(F)(F)F)ccc1 + [H]; 114.8
bromo: O=C(CBr)Nc1cccc(C(F)(F)F)c1; O=C(CBr)Nc1[c]c(C(F)(F)F)ccc1 + [H]; 114.8
chloro: O=C(CCl)Nc1cccc(C(F)(F)F)c1; O=C(CCl)Nc1[c]c(C(F)(F)F)ccc1 + [H]; 114.8
acetyl: CC(=O)CC(=O)Nc1cccc(C(F)(F)F)c1; CC(=O)CC(=O)Nc1[c]c(C(F)(F)F)ccc1 + [H]; 115.0
cyano: N#CCC(=O)Nc1cccc(C(F)(F)F)c1; N#CCC(=O)Nc1[c]c(C(F)(F)F)ccc1 + [H]; 115.0
nitro: O=C(C[N+](=O)[O-])Nc1cccc(C(F)(F)F)c1; O=C(C[N+](=O)[O-])Nc1[c]c(C(F)(F)F)ccc1 + [H]; 115.1

Proton affinity:

substituent: molecule; product; proton affinity (kcal/mol)
nitro: COc1c[nH]c([N+](=O)[O-])n1; COc1c[nH]c([N+](=O)[O-])[nH+]1; 209.7
cyano: COc1c[nH]c(C#N)n1; COc1c[nH]c(C#N)[nH+]1; 212.1
trifluoromethyl: COc1c[nH]c(C(F)(F)F)n1; COc1c[nH]c(C(F)(F)F)[nH+]1; 215.8
formyl: COc1c[nH]c(C=O)n1; COc1c[nH]c(C=O)[nH+]1; 216.7
methylsulfonyl: COc1c[nH]c(S(C)(=O)=O)n1; COc1c[nH]c(S(C)(=O)=O)[nH+]1; 217.3
fluoro: COc1c[nH]c(F)n1; COc1c[nH]c(F)[nH+]1; 217.4
carbamoyl: COc1c[nH]c(C(N)=O)n1; COc1c[nH]c(C(N)=O)[nH+]1; 218.0
carboxy: COc1c[nH]c(C(=O)O)n1; COc1c[nH]c(C(=O)O)[nH+]1; 220.2
acetyl: COc1c[nH]c(C(C)=O)n1; COc1c[nH]c(C(C)=O)[nH+]1; 220.4
chloro: COc1c[nH]c(Cl)n1; COc1c[nH]c(Cl)[nH+]1; 221.4
bromo: COc1c[nH]c(Br)n1; COc1c[nH]c(Br)[nH+]1; 222.7
hydroxy: COc1c[nH]c(O)n1; COc1c[nH]c(O)[nH+]1; 223.0
methoxycarbonyl: COC(=O)c1nc(OC)c[nH]1; COC(=O)c1[nH]cc(OC)[nH+]1; 225.1
mercapto: COc1c[nH]c(S)n1; COc1c[nH]c(S)[nH+]1; 226.3
ethynyl: C#Cc1nc(OC)c[nH]1; C#Cc1[nH]cc(OC)[nH+]1; 226.5
H: COc1c[nH]cn1; COc1c[nH]c[nH+]1; 227.0
methoxy: COc1c[nH]c(OC)n1; COc1c[nH]c(OC)[nH+]1; 227.6
acetamido: COc1c[nH]c(NC(C)=O)n1; COc1c[nH]c(NC(C)=O)[nH+]1; 228.3
acetoxy: COc1c[nH]c(OC(C)=O)n1; COc1c[nH]c(OC(C)=O)[nH+]1; 228.4
methylthio: COc1c[nH]c(SC)n1; COc1c[nH]c(SC)[nH+]1; 229.4
vinyl: C=Cc1nc(OC)c[nH]1; C=Cc1[nH]cc(OC)[nH+]1; 230.0
hydroxymethyl: COc1c[nH]c(CO)n1; COc1c[nH]c(CO)[nH+]1; 231.1
amino: COc1c[nH]c(N)n1; COc1c[nH]c(N)[nH+]1; 232.0
methyl: COc1c[nH]c(C)n1; COc1c[nH]c(C)[nH+]1; 232.1
phenyl: COc1c[nH]c(-c2ccccc2)n1; COc1c[nH]c(-c2ccccc2)[nH+]1; 232.7
ethyl: CCc1nc(OC)c[nH]1; CCc1[nH]cc(OC)[nH+]1; 233.0
cyclopropyl: COc1c[nH]c(C2CC2)n1; COc1c[nH]c(C2CC2)[nH+]1; 233.7
isopropyl: COc1c[nH]c(C(C)C)n1; COc1c[nH]c(C(C)C)[nH+]1; 233.8
aminomethyl: COc1c[nH]c(CN)n1; COc1c[nH]c(CN)[nH+]1; 234.3
benzyl: COc1c[nH]c(Cc2ccccc2)n1; COc1c[nH]c(Cc2ccccc2)[nH+]1; 235.3
tert-butyl: COc1c[nH]c(C(C)(C)C)n1; COc1c[nH]c(C(C)(C)C)[nH+]1; 235.5
dimethylamino: COc1c[nH]c(N(C)C)n1; COc1c[nH]c(N(C)C)[nH+]1; 237.5